# Conformers, calculated (gas phase, atoms numbered as in the SMILES, hydrogens last, machine-learned potential, ±0.004 eV)

## c1ccc(CSc2ccnnn2)nc1

conformer  shape                                                  energy above the lowest (eV)
1          C3-C4-C5-S6 106°; C4-C5-S6-C7 -81°; C5-S6-C7-C8 175°   0.000
2          C3-C4-C5-S6 92°; C4-C5-S6-C7 -174°; C5-S6-C7-C8 -180°  0.083
3          C3-C4-C5-S6 -96°; C4-C5-S6-C7 180°; C5-S6-C7-C8 178°   0.084

## c1ccc(CSc2nccnn2)nc1

conformer  shape                                                 energy above the lowest (eV)
1          C3-C4-C5-S6 106°; C4-C5-S6-C7 -83°; C5-S6-C7-N8 -5°   0.000
2          C3-C4-C5-S6 -23°; C4-C5-S6-C7 -68°; C5-S6-C7-N8 -5°   0.004
3          C3-C4-C5-S6 87°; C4-C5-S6-C7 178°; C5-S6-C7-N8 -179°  0.011
4          C3-C4-C5-S6 -80°; C4-C5-S6-C7 177°; C5-S6-C7-N8 0°    0.036
5          C3-C4-C5-S6 73°; C4-C5-S6-C7 89°; C5-S6-C7-N8 -168°   0.091

## c1ccc(Cc2ccnc3c2CCCCS3)cc1

conformer  shape                                 energy above the lowest (eV)
1          C3-C4-C5-C6 131°; C4-C5-C6-C7 116°    0.000
2          C3-C4-C5-C6 129°; C4-C5-C6-C7 116°    0.000
3          C3-C4-C5-C6 -148°; C4-C5-C6-C7 -103°  0.046
4          C3-C4-C5-C6 160°; C4-C5-C6-C7 101°    0.047
5          C3-C4-C5-C6 80°; C4-C5-C6-C7 15°      0.073

## c1ccc(Cc2ccncn2)nc1

conformer  shape                             energy above the lowest (eV)
1          C3-C4-C5-C6 94°; C4-C5-C6-C7 78°  0.000
2          C3-C4-C5-C6 92°; C4-C5-C6-C7 83°  0.000
3          C3-C4-C5-C6 97°; C4-C5-C6-C7 68°  0.002